## Deprotonation enthalpies, computed (isolated molecules, 298.15 K, ±0.5 kcal/mol)

### CCC1CCC(=O)C(N)C1

{"ion_formed": "CCC1C[CH-]C(=O)C(N)C1", "atom": "C", "deprotonation_enthalpy_kcal_per_mol": 363.7}
{"ion_formed": "CCC1CCC(=O)[C-](N)C1", "atom": "C", "deprotonation_enthalpy_kcal_per_mol": 364.2}
{"ion_formed": "CCC1CCC(=O)C([NH-])C1", "atom": "N", "deprotonation_enthalpy_kcal_per_mol": 382.1}

### O=CC=CC(O)CCl

{"ion_formed": "O=CC=CC([O-])CCl", "atom": "O", "deprotonation_enthalpy_kcal_per_mol": 351.5}

### CC(=O)CC(=O)N(C)CCN

{"ion_formed": "CC(=O)[CH-]C(=O)N(C)CCN", "atom": "C", "deprotonation_enthalpy_kcal_per_mol": 349.0}
{"ion_formed": "[CH2-]C(=O)CC(=O)N(C)CCN", "atom": "C", "deprotonation_enthalpy_kcal_per_mol": 356.6}
{"ion_formed": "CC(=O)CC(=O)N(C)CC[NH-]", "atom": "N", "deprotonation_enthalpy_kcal_per_mol": 377.5}

### OCc1cc(C2CC2)ccn1

{"ion_formed": "[O-]Cc1cc(C2CC2)ccn1", "atom": "O", "deprotonation_enthalpy_kcal_per_mol": 370.0}